Vibrations (computed, isolated molecules, harmonic):

CON1CC[C@H](CN)CC1=O, C7H14N2O2:

Frequencies (harmonic, cm-1): 61, 76, 118, 127, 153, 187, 207, 212, 261, 317, 350, 404, 452, 472, 498, 523, 615, 682, 718, 825, 860, 910, 934, 965, 992, 1036, 1045, 1083, 1109, 1129, 1152, 1171, 1179, 1196, 1214, 1240, 1259, 1290, 1302, 1324, 1340, 1345, 1394, 1404, 1432, 1436, 1462, 1474, 1486, 1493, 1516, 1519, 1533, 1662, 1755, 2975, 2992, 3014, 3032, 3034, 3036, 3056, 3087, 3098, 3120, 3146, 3154, 3507, 3594
Zero-point energy: 136.9 kcal/mol
Entropy at 298.15 K (vibrations below 60 cm^-1 counted as 60): 442.0 J/(mol K)
Rotational constants (GHz): 2.437, 0.634, 0.531

CON1CC[C@H](CO)CC1=O, C7H13NO3:

Frequencies (harmonic, cm-1): 61, 80, 116, 132, 161, 185, 202, 236, 260, 320, 354, 392, 413, 480, 495, 559, 625, 683, 721, 833, 890, 947, 981, 1010, 1013, 1070, 1099, 1116, 1130, 1158, 1179, 1185, 1213, 1233, 1234, 1248, 1277, 1301, 1309, 1340, 1353, 1380, 1415, 1437, 1460, 1462, 1474, 1486, 1496, 1519, 1525, 1533, 1752, 2992, 3019, 3021, 3032, 3035, 3036, 3047, 3100, 3114, 3115, 3120, 3153, 3863
Zero-point energy: 128.9 kcal/mol
Entropy at 298.15 K (vibrations below 60 cm^-1 counted as 60): 439.9 J/(mol K)
Rotational constants (GHz): 2.573, 0.613, 0.521

CON1CC[C@H](Cc2ccccc2)CC1=O, C13H17NO2:

Frequencies (harmonic, cm-1): 32, 37, 50, 85, 88, 131, 168, 184, 204, 228, 250, 341, 351, 374, 397, 411, 467, 481, 509, 538, 585, 629, 633, 683, 712, 721, 764, 831, 834, 860, 877, 927, 943, 957, 988, 1005, 1012, 1018, 1020, 1050, 1072, 1089, 1113, 1128, 1144, 1171, 1176, 1179, 1196, 1199, 1214, 1235, 1242, 1260, 1283, 1298, 1330, 1338, 1349, 1351, 1367, 1391, 1409, 1436, 1462, 1470, 1486, 1486, 1492, 1495, 1519, 1532, 1533, 1632, 1654, 1753, 3007, 3017, 3026, 3030, 3035, 3036, 3074, 3094, 3099, 3112, 3120, 3154, 3166, 3169, 3186, 3195, 3207
Zero-point energy: 176.7 kcal/mol
Entropy at 298.15 K (vibrations below 60 cm^-1 counted as 60): 510.8 J/(mol K)
Rotational constants (GHz): 1.452, 0.225, 0.214